# Tautomers (calculated, gas phase, 298.15 K, ±0.4 kcal/mol)

tautomer A: tautomer B, ΔH (A to B) (kcal/mol), ΔG (A to B) (kcal/mol)
CC(=O)c1coc(O)n1: CC(=O)c1coc(=O)[nH]1, -11.3, -11.6
CC(=O)c1coc(O)n1: C=C(O)c1coc(=O)[nH]1, 2.3, 2.4
CC(=O)c1coc(O)n1: C=C(O)c1coc(O)n1, 10.8, 11.5
O=Cc1cc(O)on1: O=Cc1cc(=O)o[nH]1, 1.5, 1.6
O=Cc1cc(O)on1: O=CC1=NOC(=O)C1, -4.6, -4.7
Nc1nc(F)co1: N=c1[nH]c(F)co1, 14.0, 13.8
COc1cc(S)n[nH]1: COc1cc(=S)[nH][nH]1, 8.0, 8.9
COc1cc(S)n[nH]1: COC1=NNC(=S)C1, 1.0, 1.6
COc1cc(S)n[nH]1: COc1cc(S)[nH]n1, -2.4, -2.2
COc1cc(S)n[nH]1: COC1=NN=C(S)C1, 9.4, 9.8
COC(=O)COCC=O: COC(=O)COC=CO, 5.4, 5.2
COC(=O)COCC=O: COC(O)=COC=CO, 35.4, 34.5
COC(=O)COCC=O: COC(O)=COCC=O, 25.7, 25.0
CSC(CO)=NO: CSC(CO)N=O, 18.1, 17.1